Bonds broken and formed, computed (isolated molecules, 298.15 K, bond dissociation enthalpies in kcal/mol, ±0.5 kcal/mol):

O=Cc1cccc(CCF)c1 + N (ammonia) -> NF + CCc1cccc(C=O)c1; broken F-C in O=Cc1cccc(CCF)c1 113.4, N-H in N (ammonia) 107.2; formed F-N in NF 69.7, C-H in CCc1cccc(C=O)c1 101.9; ΔH 220.6 - 171.6 = 49.0 kcal/mol